## Calculated conformers of CC(C)O[C@@H]1CC[C@@H](Cc2nnon2)N1C(=O)[C@@]1(Br)OCN[C@H]1Cl (gas phase, atoms numbered as in the SMILES, hydrogens last, from a machine-learned potential, ±0.4 kJ/mol)

conformer  shape                                                                                              energy above the lowest (kJ/mol)
1          C1-C2-O4-C5 -159°; C2-O4-C5-C6 -125°; C7-C8-C9-C10 -81°; C8-C9-C10-N11 180°; C8-N15-C16-O17 -173°  0.00
2          C1-C2-O4-C5 -158°; C2-O4-C5-C6 -123°; C7-C8-C9-C10 51°; C8-C9-C10-N11 -91°; C8-N15-C16-O17 179°    3.75
3          C1-C2-O4-C5 -157°; C2-O4-C5-C6 -173°; C7-C8-C9-C10 45°; C8-C9-C10-N11 80°; C8-N15-C16-O17 -5°      7.50
4          C1-C2-O4-C5 -81°; C2-O4-C5-C6 -78°; C7-C8-C9-C10 52°; C8-C9-C10-N11 81°; C8-N15-C16-O17 1°         8.28
5          C1-C2-O4-C5 175°; C2-O4-C5-C6 -71°; C7-C8-C9-C10 52°; C8-C9-C10-N11 -87°; C8-N15-C16-O17 2°        9.84